Calculated reaction energies (gas phase, 298.15 K, machine-learned potential, ±3 kJ/mol)

{"reaction": "C=CCNC(=O)OCC(=O)O + hydrogen chloride (Cl) = O=C(O)COC(=O)NCCCCl", "type": "addition of hydrogen chloride to the C=C bond", "heat_of_reaction_kj_per_mol": -65.9, "gibbs_energy_of_reaction_kj_per_mol": -20.7}
{"reaction": "C=CCNC(=O)OCC(=O)O + water (O) = C=CCN + O=C(O)COC(=O)O", "type": "hydrolysis of the C(=O)-N bond", "heat_of_reaction_kj_per_mol": 41.6, "gibbs_energy_of_reaction_kj_per_mol": 35.8}
{"reaction": "C=CCNC(=O)OCC(=O)O + methylamine (CN) = C=CCNC(=O)OCC(=O)NC + water (O)", "type": "condensation of the acid with methylamine", "heat_of_reaction_kj_per_mol": -31.8, "gibbs_energy_of_reaction_kj_per_mol": -30.1}
{"reaction": "C=CCNC(=O)OCC(=O)O + chlorine (ClCl) = C=CCNC(=O)OC(Cl)C(=O)O + hydrogen chloride (Cl)", "type": "chlorination of a saturated carbon", "heat_of_reaction_kj_per_mol": -103.2, "gibbs_energy_of_reaction_kj_per_mol": -100.3}
{"reaction": "C=CCNC(=O)OCC1CC1 + chlorine (ClCl) = C=CC(Cl)NC(=O)OCC1CC1 + hydrogen chloride (Cl)", "type": "chlorination of a saturated carbon", "heat_of_reaction_kj_per_mol": -125.7, "gibbs_energy_of_reaction_kj_per_mol": -121.6}
{"reaction": "C=CCNC(=O)OCC1CC1 + chlorine (ClCl) = C=CCNC(=O)OCC1(Cl)CC1 + hydrogen chloride (Cl)", "type": "chlorination of a saturated carbon", "heat_of_reaction_kj_per_mol": -124.4, "gibbs_energy_of_reaction_kj_per_mol": -120.3}
{"reaction": "C=CCNC(=O)OCC1CC1 + water (O) = O=C(NCCCO)OCC1CC1", "type": "addition of water to the C=C bond", "heat_of_reaction_kj_per_mol": -42.5, "gibbs_energy_of_reaction_kj_per_mol": 5.3}
{"reaction": "C=CCNC(=O)OCC1CC1 + methane (C) = C=CCNC(=O)OC + methylcyclopropane (CC1CC1)", "type": "exchange of groups with methane", "heat_of_reaction_kj_per_mol": 23.9, "gibbs_energy_of_reaction_kj_per_mol": 13.3}
{"reaction": "C=CCNC(=O)OCC=O + hydrogen peroxide (OO) = C=CCNC(=O)OCC(=O)O + water (O)", "type": "oxidation of the C(=O)-H group with hydrogen peroxide", "heat_of_reaction_kj_per_mol": -371.5, "gibbs_energy_of_reaction_kj_per_mol": -364.3}
{"reaction": "C=CCNC(=O)OCC=O + water (O) = C=CCN + O=CCOC(=O)O", "type": "hydrolysis of the C(=O)-N bond", "heat_of_reaction_kj_per_mol": 39.5, "gibbs_energy_of_reaction_kj_per_mol": 35.5}
{"reaction": "C=CCNC(=O)OCC=O + methanol (CO) = C=CCNC(=O)OCC(O)OC", "type": "addition of methanol to the carbonyl group", "heat_of_reaction_kj_per_mol": -62.8, "gibbs_energy_of_reaction_kj_per_mol": -7.9}
{"reaction": "C=CCNC(=O)OCC=O + chlorine (ClCl) = C=CC(Cl)NC(=O)OCC=O + hydrogen chloride (Cl)", "type": "chlorination of a saturated carbon", "heat_of_reaction_kj_per_mol": -126.9, "gibbs_energy_of_reaction_kj_per_mol": -123.6}
{"reaction": "C=CCNC(=O)OCCN + hydrogen chloride (Cl) = CC(Cl)CNC(=O)OCCN", "type": "addition of hydrogen chloride to the C=C bond", "heat_of_reaction_kj_per_mol": -79.1, "gibbs_energy_of_reaction_kj_per_mol": -32.5}
{"reaction": "C=CCNC(=O)OCCN + water (O) = NCCOC(=O)NCCCO", "type": "addition of water to the C=C bond", "heat_of_reaction_kj_per_mol": -52.6, "gibbs_energy_of_reaction_kj_per_mol": -2.2}
{"reaction": "C=CCNC(=O)OCCN + water (O) = CC(O)CNC(=O)OCCN", "type": "addition of water to the C=C bond", "heat_of_reaction_kj_per_mol": -59.9, "gibbs_energy_of_reaction_kj_per_mol": -13.3}
{"reaction": "C=CCNC(=O)OCCN + bromine (BrBr) = NCCOC(=O)NCC(Br)CBr", "type": "addition of bromine to the C=C bond", "heat_of_reaction_kj_per_mol": -127.1, "gibbs_energy_of_reaction_kj_per_mol": -77.9}
{"reaction": "C=CCNC(=O)OCCO + water (O) = O=C(NCCCO)OCCO", "type": "addition of water to the C=C bond", "heat_of_reaction_kj_per_mol": -43.4, "gibbs_energy_of_reaction_kj_per_mol": 4.7}
{"reaction": "C=CCNC(=O)OCCO + hydrogen chloride (Cl) = CC(Cl)CNC(=O)OCCO", "type": "addition of hydrogen chloride to the C=C bond", "heat_of_reaction_kj_per_mol": -80.1, "gibbs_energy_of_reaction_kj_per_mol": -34.4}
{"reaction": "C=CCNC(=O)OCCO = C=CCNC(=O)OCC=O + hydrogen ([H][H])", "type": "loss of hydrogen from the alcohol", "heat_of_reaction_kj_per_mol": 86.3, "gibbs_energy_of_reaction_kj_per_mol": 48.0}
{"reaction": "C=CCNC(=O)OCCO + hydrogen bromide (Br) = O=C(NCCCBr)OCCO", "type": "addition of hydrogen bromide to the C=C bond", "heat_of_reaction_kj_per_mol": -72.9, "gibbs_energy_of_reaction_kj_per_mol": -28.0}
{"reaction": "C=CCNC(=O)OCCl + hydrogen bromide (Br) = O=C(NCCCBr)OCCl", "type": "addition of hydrogen bromide to the C=C bond", "heat_of_reaction_kj_per_mol": -71.7, "gibbs_energy_of_reaction_kj_per_mol": -29.0}
{"reaction": "C=CCNC(=O)OCCl + chlorine (ClCl) = C=CC(Cl)NC(=O)OCCl + hydrogen chloride (Cl)", "type": "chlorination of a saturated carbon", "heat_of_reaction_kj_per_mol": -123.0, "gibbs_energy_of_reaction_kj_per_mol": -122.3}
{"reaction": "C=CCNC(=O)OCCl + chlorine (ClCl) = C=CCNC(=O)OC(Cl)Cl + hydrogen chloride (Cl)", "type": "chlorination of a saturated carbon", "heat_of_reaction_kj_per_mol": -112.3, "gibbs_energy_of_reaction_kj_per_mol": -112.0}
{"reaction": "C=CCNC(=O)OCCl + water (O) = C=CCN + O=C(O)OCCl", "type": "hydrolysis of the C(=O)-N bond", "heat_of_reaction_kj_per_mol": 35.0, "gibbs_energy_of_reaction_kj_per_mol": 29.2}